# Bond strengths of O=C(O)CCC(=O)Oc1ccccc1, computed (isolated molecules, 298.15 K, some bonds left out, machine-learned potential, ±0.6 kcal/mol)

bond: radicals formed; bond dissociation enthalpy (kcal/mol)
C-O: O=[C]CCC(=O)O + phenoxy radical ([O]c1ccccc1); 77.7
C-C: [CH2]C(=O)O + [CH2]C(=O)Oc1ccccc1; 83.9
C-C: O=[C]O + [CH2]CC(=O)Oc1ccccc1; 94.2
C-H: O=C(O)C[CH]C(=O)Oc1ccccc1 + hydrogen atom ([H]); 96.0
C-H: O=C(O)[CH]CC(=O)Oc1ccccc1 + hydrogen atom ([H]); 96.0
C-O: [O]C(=O)CCC(=O)O + phenyl radical ([c]1ccccc1); 101.8
C-O: O=[C]CCC(=O)Oc1ccccc1 + hydroxyl radical ([OH]); 110.3
O-H: [O]C(=O)CCC(=O)Oc1ccccc1 + hydrogen atom ([H]); 110.7
C-H: O=C(O)CCC(=O)Oc1c[c]ccc1 + hydrogen atom ([H]); 112.9
C-H: O=C(O)CCC(=O)Oc1cc[c]cc1 + hydrogen atom ([H]); 113.3
C-H: O=C(O)CCC(=O)Oc1[c]cccc1 + hydrogen atom ([H]); 114.2